Reaction thermochemistry, calculated (isolated molecules, 298.15 K, machine-learned potential, ±0.02 eV):

reaction	type	ΔH (eV)	ΔG (eV)
O=C(O)C(=O)CS(=O)CCl + Cl (hydrogen chloride) = CS(=O)CC(=O)C(=O)O + ClCl (chlorine)	reverse of the chlorination of a saturated carbon	1.060	1.047
CSCC(Br)C=O = CSC=CC=O + Br (hydrogen bromide)	reverse of the addition of hydrogen bromide to the C=C bond	0.450	-0.028
OC(O)C(Cl)C(F)F + Cl (hydrogen chloride) = OC(O)CC(F)F + ClCl (chlorine)	reverse of the chlorination of a saturated carbon	1.144	1.120
CC(C)P(C)C + O=CO (formic acid) = CC(C(=O)O)P(C)C + C (methane)	reverse of the exchange of groups with methane	-0.469	-0.367